Calculated conformers (isolated molecules, atoms numbered as in the SMILES, hydrogens last, ±0.1 kcal/mol)

NNc1ncsc1CC(=O)[C@@]12NCC[C@@H]1C[C@@H]1SCS[C@H]1N2

| conformer | shape | ΔE (kcal/mol) |
| --- | --- | --- |
| 1 | H23-N1-N2-C3 30°; N1-N2-C3-N4 12°; S6-C7-C8-C9 -110°; C7-C8-C9-O10 -77°; C8-C9-C11-N12 68°; hydrogen bond N2-H···O10 2.13 Å | 0.00 |
| 2 | H23-N1-N2-C3 89°; N1-N2-C3-N4 -11°; S6-C7-C8-C9 76°; C7-C8-C9-O10 -80°; C8-C9-C11-N12 -24°; hydrogen bond N2-H···N12 2.07 Å; hydrogen bond N22-H···O10 2.12 Å | 0.14 |
| 3 | H23-N1-N2-C3 81°; N1-N2-C3-N4 -116°; S6-C7-C8-C9 77°; C7-C8-C9-O10 -44°; C8-C9-C11-N12 77° | 0.47 |
| 4 | H23-N1-N2-C3 85°; N1-N2-C3-N4 142°; S6-C7-C8-C9 114°; C7-C8-C9-O10 102°; C8-C9-C11-N12 76°; C9 on C11 equatorial; N12 on C11 axial; C14 on C15 equatorial; S18 on C17 equatorial; S20 on C21 equatorial; hydrogen bond N1-H···O10 2.15 Å | 0.82 |
| 5 | H23-N1-N2-C3 139°; N1-N2-C3-N4 139°; S6-C7-C8-C9 111°; C7-C8-C9-O10 114°; C8-C9-C11-N12 83°; C9 on C11 equatorial; N12 on C11 axial; C14 on C15 equatorial; S18 on C17 equatorial; S20 on C21 equatorial | 2.16 |

NNc1ncsc1CC(=O)[C@@]12NCC[C@@H]1C[C@H]1SCS[C@@H]1N2

| conformer | shape | ΔE (kcal/mol) |
| --- | --- | --- |
| 1 | H23-N1-N2-C3 -26°; N1-N2-C3-N4 2°; S6-C7-C8-C9 110°; C7-C8-C9-O10 31°; C8-C9-C11-N12 69°; C9 on C11 axial; N12 on C11 equatorial; C14 on C15 axial; S18 on C17 equatorial; S20 on C21 equatorial; hydrogen bond N2-H···O10 2.22 Å | 0.00 |
| 2 | H23-N1-N2-C3 -83°; N1-N2-C3-N4 27°; S6-C7-C8-C9 70°; C7-C8-C9-O10 -124°; C8-C9-C11-N12 45°; C9 on C11 axial; N12 on C11 equatorial; C14 on C15 axial; S18 on C17 equatorial; S20 on C21 equatorial | 0.13 |
| 3 | H23-N1-N2-C3 37°; N1-N2-C3-N4 -167°; S6-C7-C8-C9 65°; C7-C8-C9-O10 -120°; C8-C9-C11-N12 31°; C9 on C11 axial; N12 on C11 equatorial; C14 on C15 axial; S18 on C17 equatorial; S20 on C21 equatorial; hydrogen bond N1-H···N12 2.09 Å | 1.58 |
| 4 | H23-N1-N2-C3 -79°; N1-N2-C3-N4 33°; S6-C7-C8-C9 120°; C7-C8-C9-O10 90°; C8-C9-C11-N12 35°; C9 on C11 axial; N12 on C11 equatorial; C14 on C15 axial; S18 on C17 equatorial; S20 on C21 equatorial; hydrogen bond N2-H···O10 2.24 Å | 1.86 |

NNc1ncsc1CC(=O)[C@@]12NCC[C@@H]1C[C@H]1SCS[C@H]1N2

| conformer | shape | ΔE (kcal/mol) |
| --- | --- | --- |
| 1 | H23-N1-N2-C3 -32°; N1-N2-C3-N4 -19°; S6-C7-C8-C9 117°; C7-C8-C9-O10 79°; C8-C9-C11-N12 71°; hydrogen bond N2-H···O10 2.06 Å | 0.00 |
| 2 | H23-N1-N2-C3 78°; N1-N2-C3-N4 -33°; S6-C7-C8-C9 -123°; C7-C8-C9-O10 -86°; C8-C9-C11-N12 -175°; hydrogen bond N2-H···O10 2.18 Å | 0.44 |
| 3 | H23-N1-N2-C3 -36°; N1-N2-C3-N4 149°; S6-C7-C8-C9 95°; C7-C8-C9-O10 -166°; C8-C9-C11-N12 62°; C9 on C11 axial; N12 on C11 equatorial; C14 on C15 axial; S18 on C17 equatorial; S20 on C21 axial | 0.53 |
| 4 | H23-N1-N2-C3 -80°; N1-N2-C3-N4 33°; S6-C7-C8-C9 124°; C7-C8-C9-O10 90°; C8-C9-C11-N12 48°; C9 on C11 equatorial; N12 on C11 axial; C14 on C15 equatorial; S18 on C17 axial; S20 on C21 equatorial; hydrogen bond N2-H···O10 2.19 Å | 0.80 |
| 5 | H23-N1-N2-C3 -85°; N1-N2-C3-N4 5°; S6-C7-C8-C9 -104°; C7-C8-C9-O10 -64°; C8-C9-C11-N12 -55°; C9 on C11 axial; N12 on C11 equatorial; C14 on C15 axial; S18 on C17 equatorial; S20 on C21 axial; hydrogen bond N2-H···O10 2.20 Å | 1.72 |

NNc1ncsc1CC(=O)[C@@]12NCC[C@H]1C[C@@H]1SCS[C@@H]1N2

| conformer | shape | ΔE (kcal/mol) |
| --- | --- | --- |
| 1 | H23-N1-N2-C3 -86°; N1-N2-C3-N4 11°; S6-C7-C8-C9 -111°; C7-C8-C9-O10 -79°; C8-C9-C11-N12 72°; C9 on C11 axial; N12 on C11 equatorial; C14 on C15 equatorial; S18 on C17 axial; S20 on C21 equatorial; hydrogen bond N2-H···O10 2.13 Å | 0.00 |
| 2 | H23-N1-N2-C3 -80°; N1-N2-C3-N4 146°; S6-C7-C8-C9 84°; C7-C8-C9-O10 -53°; C8-C9-C11-N12 62°; C9 on C11 axial; N12 on C11 equatorial; C14 on C15 equatorial; S18 on C17 axial; S20 on C21 equatorial | 0.28 |
| 3 | H23-N1-N2-C3 84°; N1-N2-C3-N4 -12°; S6-C7-C8-C9 110°; C7-C8-C9-O10 80°; C8-C9-C11-N12 45°; C9 on C11 axial; N12 on C11 equatorial; C14 on C15 equatorial; S18 on C17 axial; S20 on C21 equatorial; hydrogen bond N2-H···O10 2.13 Å | 1.26 |
| 4 | H23-N1-N2-C3 -33°; N1-N2-C3-N4 142°; S6-C7-C8-C9 114°; C7-C8-C9-O10 105°; C8-C9-C11-N12 83°; C9 on C11 axial; N12 on C11 equatorial; C14 on C15 equatorial; S18 on C17 axial; S20 on C21 equatorial; hydrogen bond N1-H···O10 2.17 Å | 1.33 |
| 5 | H23-N1-N2-C3 -80°; N1-N2-C3-N4 151°; S6-C7-C8-C9 -95°; C7-C8-C9-O10 -7°; C8-C9-C11-N12 33°; C9 on C11 axial; N12 on C11 equatorial; C14 on C15 equatorial; S18 on C17 axial; S20 on C21 equatorial | 3.81 |

NNc1nnc(C(F)(F)F)cc1S

| conformer | shape | ΔE (kcal/mol) |
| --- | --- | --- |
| 1 | H14-N1-N2-C3 24°; N1-N2-C3-N4 12°; N5-C6-C7-F8 -180°; C11-C12-S13-H18 139° | 0.00 |
| 2 | H14-N1-N2-C3 86°; N1-N2-C3-N4 -11°; N5-C6-C7-F8 178°; C11-C12-S13-H18 16° | 0.52 |
| 3 | H14-N1-N2-C3 -26°; N1-N2-C3-N4 -11°; N5-C6-C7-F8 145°; C11-C12-S13-H18 15° | 0.71 |
| 4 | H14-N1-N2-C3 36°; N1-N2-C3-N4 10°; N5-C6-C7-F8 -144°; C11-C12-S13-H18 -83° | 1.92 |

NNc1nnc([C@@H](O)C(N)=O)s1

| conformer | shape | ΔE (kcal/mol) |
| --- | --- | --- |
| 1 | H13-N1-N2-C3 85°; N1-N2-C3-N4 -14°; N5-C6-C7-O8 177°; C6-C7-O8-H17 129°; C6-C7-C9-N10 53°; hydrogen bond O8-H···O11 1.94 Å; hydrogen bond N10-H···N5 2.18 Å | 0.00 |
| 2 | H13-N1-N2-C3 31°; N1-N2-C3-N4 13°; N5-C6-C7-O8 178°; C6-C7-O8-H17 130°; C6-C7-C9-N10 52°; hydrogen bond O8-H···O11 1.94 Å; hydrogen bond N10-H···N5 2.17 Å | 0.04 |
| 3 | H13-N1-N2-C3 -145°; N1-N2-C3-N4 -158°; N5-C6-C7-O8 177°; C6-C7-O8-H17 130°; C6-C7-C9-N10 52°; hydrogen bond O8-H···O11 1.94 Å; hydrogen bond N10-H···N5 2.15 Å | 0.49 |
| 4 | H13-N1-N2-C3 37°; N1-N2-C3-N4 -155°; N5-C6-C7-O8 177°; C6-C7-O8-H17 129°; C6-C7-C9-N10 52°; hydrogen bond O8-H···O11 1.93 Å; hydrogen bond N10-H···N5 2.17 Å | 1.09 |